Calculated electron affinities of radicals (gas phase, 298.15 K, from a machine-learned potential, ±0.5 kcal/mol):

radical	anion	electron affinity (kcal/mol)
Fc1ccccc1C[S]	Fc1ccccc1C[S-]	52.3